# Conformers (computed, gas phase, atoms numbered as in the SMILES, hydrogens last, machine-learned potential, ±0.1 kcal/mol)

## CC(=O)Nc1cccc(C(F)(F)F)c1C(F)(F)F

| conformer | shape | ΔE (kcal/mol) |
| --- | --- | --- |
| 1 | C1-C2-N4-C5 -177°; C2-N4-C5-C6 -29°; C8-C9-C10-F11 -122°; C9-C14-C15-F16 0° | 0.00 |
| 2 | C1-C2-N4-C5 -2°; C2-N4-C5-C6 58°; C8-C9-C10-F11 121°; C9-C14-C15-F16 122° | 3.48 |
| 3 | C1-C2-N4-C5 -172°; C2-N4-C5-C6 119°; C8-C9-C10-F11 -25°; C9-C14-C15-F16 40° | 4.91 |

## CC(=O)Nc1cccc(CO)c1C(C)C

| conformer | shape | ΔE (kcal/mol) |
| --- | --- | --- |
| 1 | C1-C2-N4-C5 178°; C2-N4-C5-C6 -6°; C8-C9-C10-O11 112°; C9-C10-O11-H25 -53°; C9-C12-C13-C14 117° | 0.00 |
| 2 | C1-C2-N4-C5 -8°; C2-N4-C5-C6 68°; C8-C9-C10-O11 115°; C9-C10-O11-H25 -55°; C9-C12-C13-C14 108° | 1.00 |
| 3 | C1-C2-N4-C5 179°; C2-N4-C5-C6 22°; C8-C9-C10-O11 114°; C9-C10-O11-H25 -177°; C9-C12-C13-C14 109° | 1.22 |
| 4 | C1-C2-N4-C5 174°; C2-N4-C5-C6 25°; C8-C9-C10-O11 114°; C9-C10-O11-H25 -176°; C9-C12-C13-C14 109° | 1.24 |
| 5 | C1-C2-N4-C5 177°; C2-N4-C5-C6 34°; C8-C9-C10-O11 118°; C9-C10-O11-H25 -57°; C9-C12-C13-C14 94° | 1.46 |

## CC(=O)Oc1c(C)cccc1Cl

| conformer | shape | ΔE (kcal/mol) |
| --- | --- | --- |
| 1 | C1-C2-O4-C5 -176°; C2-O4-C5-C6 -94° | 0.00 |
| 2 | C1-C2-O4-C5 -1°; C2-O4-C5-C6 98° | 3.87 |